**Computed conformers (isolated molecules, atoms numbered as in the SMILES, hydrogens last, from a machine-learned potential, ±0.4 kJ/mol)**

CC(=O)C/C=C/C=C/C=C/Cl

conformer,shape,energy above the lowest (kJ/mol)
1,C1-C2-C4-C5 85°; C2-C4-C5-C6 -115°; C5-C6-C7-C8 179°; C7-C8-C9-C10 179°,0.00
2,C1-C2-C4-C5 168°; C2-C4-C5-C6 -128°; C5-C6-C7-C8 -180°; C7-C8-C9-C10 -180°,0.16
3,C1-C2-C4-C5 71°; C2-C4-C5-C6 108°; C5-C6-C7-C8 -180°; C7-C8-C9-C10 -180°,2.79
4,C1-C2-C4-C5 -169°; C2-C4-C5-C6 127°; C5-C6-C7-C8 30°; C7-C8-C9-C10 -179°,12.25
5,C1-C2-C4-C5 85°; C2-C4-C5-C6 -115°; C5-C6-C7-C8 179°; C7-C8-C9-C10 -32°,12.99

CC(=O)C/C=C/C=C\C=C\Cl

conformer,shape,energy above the lowest (kJ/mol)
1,C1-C2-C4-C5 86°; C2-C4-C5-C6 -115°; C5-C6-C7-C8 179°; C7-C8-C9-C10 -180°,0.00
2,C1-C2-C4-C5 167°; C2-C4-C5-C6 -128°; C5-C6-C7-C8 -180°; C7-C8-C9-C10 179°,0.15
3,C1-C2-C4-C5 71°; C2-C4-C5-C6 108°; C5-C6-C7-C8 -179°; C7-C8-C9-C10 180°,3.16
4,C1-C2-C4-C5 80°; C2-C4-C5-C6 20°; C5-C6-C7-C8 180°; C7-C8-C9-C10 -180°,3.96
5,C1-C2-C4-C5 -175°; C2-C4-C5-C6 119°; C5-C6-C7-C8 43°; C7-C8-C9-C10 -176°,10.57

CC(=O)C/C=C/C=C/C=C/F

conformer,shape,energy above the lowest (kJ/mol)
1,C1-C2-C4-C5 84°; C2-C4-C5-C6 -115°; C5-C6-C7-C8 179°; C7-C8-C9-C10 180°,0.00
2,C1-C2-C4-C5 -168°; C2-C4-C5-C6 128°; C5-C6-C7-C8 180°; C7-C8-C9-C10 180°,0.40
3,C1-C2-C4-C5 69°; C2-C4-C5-C6 107°; C5-C6-C7-C8 -179°; C7-C8-C9-C10 -180°,2.72
4,C1-C2-C4-C5 80°; C2-C4-C5-C6 20°; C5-C6-C7-C8 -180°; C7-C8-C9-C10 -180°,3.92
5,C1-C2-C4-C5 -168°; C2-C4-C5-C6 128°; C5-C6-C7-C8 31°; C7-C8-C9-C10 -180°,12.34

CC(=O)C/C=C/C=C/C=C/c1ccc(C#N)cc1

conformer,shape,energy above the lowest (kJ/mol)
1,C1-C2-C4-C5 -167°; C2-C4-C5-C6 131°; C5-C6-C7-C8 -179°; C7-C8-C9-C10 -180°; C9-C10-C11-C12 -179°,0.00
2,C1-C2-C4-C5 86°; C2-C4-C5-C6 -115°; C5-C6-C7-C8 180°; C7-C8-C9-C10 -180°; C9-C10-C11-C12 2°,0.13
3,C1-C2-C4-C5 70°; C2-C4-C5-C6 104°; C5-C6-C7-C8 180°; C7-C8-C9-C10 180°; C9-C10-C11-C12 3°,2.91
4,C1-C2-C4-C5 81°; C2-C4-C5-C6 19°; C5-C6-C7-C8 -180°; C7-C8-C9-C10 179°; C9-C10-C11-C12 176°,4.04